Calculated forces (hartree/bohr, ±0.00018) and positions (bohr), a distorted molecule. Atoms in the order of the SMILES, hydrogens last

## COC(=O)/C=C/[C@@H](O)CCl

Energy above the relaxed shape: 0.1661 hartree

19
forces, positions
C -0.1808 -0.0447 -0.0390 2.173 7.251 1.133
O 0.0355 0.0383 0.0497 1.899 4.850 -0.271
C 0.0529 -0.0728 -0.1388 0.418 3.243 0.970
O -0.0804 0.0447 0.1197 -1.100 3.519 2.450
C -0.0492 -0.0470 0.0257 0.469 0.830 -0.528
C 0.0114 0.1545 0.0671 -1.235 -1.113 -0.115
C -0.0466 -0.1330 -0.1240 -1.378 -3.366 -1.288
O -0.0019 0.0800 0.0049 0.326 -3.740 -3.369
C 0.0023 -0.1129 0.1292 -0.853 -5.374 0.389
Cl 0.0005 0.0268 -0.0071 -1.123 -8.781 -0.845
H 0.0258 -0.0195 0.0726 2.466 7.402 2.988
H 0.0727 -0.0124 0.0010 -0.252 8.009 1.100
H 0.0622 0.0690 -0.0664 3.063 8.419 0.062
H 0.0416 0.0018 -0.0390 1.491 0.591 -2.136
H 0.0107 -0.0172 -0.0136 -2.586 -0.605 1.438
H 0.0502 0.0400 0.0126 -3.578 -4.200 -1.984
H -0.0079 -0.0398 0.0022 0.614 -5.366 -3.951
H 0.0402 0.0193 -0.0298 -2.479 -5.691 1.935
H -0.0391 0.0250 -0.0271 1.101 -5.705 1.435